Distorted molecules: calculated positions (Å) and forces (eV/Å, ±0.009); atoms in the order of the SMILES, hydrogens last

# CC(C)(C)/C=C/C=C/C(=O)O

Energy above the relaxed shape: 1.469 eV

{"atoms": ["C", "C", "C", "C", "C", "C", "C", "C", "C", "O", "O", "H", "H", "H", "H", "H", "H", "H", "H", "H", "H", "H", "H", "H", "H"],
 "positions": [[0.87, 2.278, 1.566], [1.012, 1.558, 0.207], [2.473, 1.431, -0.171], [0.27, 2.322, -0.793], [0.489, 0.127, 0.404], [-0.455, -0.433, -0.292], [-0.904, -1.815, 0.015], [-1.884, -2.401, -0.701], [-2.222, -3.812, -0.322], [-1.765, -4.51, 0.555], [-3.354, -4.245, -1.11], [-0.09, 2.293, 1.927], [1.404, 1.725, 2.353], [1.275, 3.299, 1.532], [3.023, 0.912, 0.605], [2.903, 2.512, -0.173], [2.685, 0.996, -1.053], [0.677, 3.307, -0.919], [0.298, 1.835, -1.787], [-0.816, 2.371, -0.598], [1.011, -0.465, 1.119], [-0.948, 0.092, -1.037], [-0.407, -2.3, 0.787], [-2.44, -1.971, -1.324], [-3.424, -5.1, -0.838]],
 "forces": [[2.83, -0.448, -0.193], [0.043, -1.541, 1.686], [0.573, 3.834, 3.36], [-1.707, -0.316, -2.16], [1.535, 2.065, 0.23], [-1.247, -2.666, 0.731], [-0.669, 2.125, -2.35], [4.576, -4.704, 6.275], [-1.926, 0.101, -0.564], [-0.19, 0.647, -1.102], [2.617, 4.142, 0.19], [-2.591, 0.235, 0.372], [0.263, 0.179, -0.293], [-0.114, -0.282, -0.074], [0.099, -0.171, 0.201], [-0.47, -1.704, -0.174], [0.314, -1.471, -3.141], [0.088, 0.576, 0.054], [0.295, 0.192, 0.3], [0.456, 0.267, 0.318], [0.365, -0.257, 0.729], [-0.992, 0.818, -1.364], [0.736, -1.064, 1.129], [-4.133, 3.414, -5.216], [-0.749, -3.971, 1.058]]}

# OCCCC=S

Energy above the relaxed shape: 2.441 eV

{"atoms": ["O", "C", "C", "C", "C", "S", "H", "H", "H", "H", "H", "H", "H", "H"],
 "positions": [[-0.148, -0.827, 1.963], [1.055, -0.487, 1.171], [0.549, 0.511, 0.343], [-0.559, -0.156, -0.816], [-1.082, 0.881, -1.672], [-0.858, 0.909, -3.429], [0.241, -1.622, 2.54], [1.296, -1.376, 0.773], [1.707, -0.05, 1.801], [-0.074, 1.349, 0.687], [1.126, 0.857, -0.528], [-1.349, -0.479, -0.16], [-0.038, -0.842, -1.326], [-1.778, 1.556, -1.143]],
 "forces": [[2.212, -3.14, 2.402], [-4.082, 0.093, 2.612], [-3.272, 2.437, -7.426], [-0.256, 2.748, 3.646], [-0.441, 0.278, -3.58], [-0.466, 0.22, 4.052], [-1.856, 2.574, -1.546], [1.732, -2.601, -2.003], [2.833, 0.825, 2.228], [0.883, -0.41, 0.865], [1.094, 0.376, 1.212], [-0.343, -0.729, -0.044], [1.567, -2.831, -1.67], [0.396, 0.161, -0.747]]}

# O=C(O)C[C@@H]1C(=O)NC(=O)[C@@H]1F

Energy above the relaxed shape: 0.333 eV

{"atoms": ["O", "C", "O", "C", "C", "C", "O", "N", "C", "O", "C", "F", "H", "H", "H", "H", "H", "H"],
 "positions": [[1.828, 1.5, -1.165], [1.893, 1.26, 0.012], [2.994, 1.483, 0.748], [0.779, 0.69, 0.841], [-0.411, 0.323, -0.022], [-1.621, -0.089, 0.803], [-2.023, 0.418, 1.816], [-2.219, -1.153, 0.146], [-1.514, -1.621, -0.948], [-1.858, -2.501, -1.689], [-0.226, -0.865, -0.89], [0.788, -1.687, -0.526], [3.659, 1.847, 0.149], [0.48, 1.429, 1.584], [1.158, -0.172, 1.388], [-0.715, 1.197, -0.602], [-3.086, -1.561, 0.455], [0.065, -0.531, -1.998]],
 "forces": [[-0.009, 0.017, -0.005], [0.025, -0.006, -0.028], [0.017, 0.007, -0.001], [-0.014, 0.024, 0.073], [-0.304, 0.204, 1.182], [-0.151, 0.274, 0.297], [-0.067, -0.017, 0.051], [-0.428, -0.043, 0.102], [-0.594, -0.535, 0.863], [0.144, 0.174, -0.082], [1.769, 1.199, -5.415], [0.394, -0.572, 0.849], [-0.014, -0.004, 0.013], [-0.001, 0.005, 0.006], [-0.005, 0.014, 0.001], [0.058, -0.183, -0.133], [-0.059, 0.051, 0.007], [-0.762, -0.607, 2.22]]}